Tautomeric equilibria (calculated, gas phase, 298.15 K, machine-learned potential, ±1.9 kJ/mol)

tautomer A: tautomer B | ΔH (A to B) (kJ/mol) | ΔG (A to B) (kJ/mol)
O=CCNCC(=O)O: OC=CNC=C(O)O | 117 | 115
O=CCNCC(=O)O: O=C(O)CNC=CO | 18 | 19
O=CCNCC(=O)O: O=CCNC=C(O)O | 87 | 85
CC#CC(O)=CC(=O)COc1ccccc1: CC#CC(=O)CC(=O)COc1ccccc1 | 15 | 11
CC#CC(O)=CC(=O)COc1ccccc1: CC#CC(=O)CC(O)=COc1ccccc1 | 44 | 40
CC#CC(O)=CC(=O)COc1ccccc1: CC#CC(O)=CC(O)=COc1ccccc1 | 56 | 54
CC#CC(O)=CC(=O)COc1ccccc1: CC#CC(=O)C=C(O)COc1ccccc1 | 3 | 2
CC(C)C1CCCC1C(N)=O: CC(C)C1CCCC1C(=N)O | 50 | 53
CC(C)C1CCCC1C(N)=O: CC(C)C1CCCC1=C(N)O | 99 | 100
CN=C(CC(N)=O)C(N)=O: CN=C(CC(N)=O)C(=N)O | 71 | 73
CN=C(CC(N)=O)C(N)=O: CNC(=CC(N)=O)C(=N)O | 64 | 64
CN=C(CC(N)=O)C(N)=O: CNC(=CC(=N)O)C(=N)O | 125 | 127
CN=C(CC(N)=O)C(N)=O: CNC(=CC(N)=O)C(N)=O | -2 | 0
CC(=O)C=CC(O)C(C)=O: C=C(O)C=CC(=O)C(C)O | 35 | 42
CC(=O)C=CC(O)C(C)=O: CC(=O)C(O)=CC=C(C)O | -19 | -14
CC(=O)C=CC(O)C(C)=O: C=C(O)C(O)=CC=C(C)O | 55 | 60
CC(=O)C=CC(O)C(C)=O: C=C(O)C=CC(O)C(C)=O | 43 | 45
NC(=O)C1CC(=O)N([N+](=O)[O-])C1: N=C(O)C1C=C(O)N([N+](=O)[O-])C1 | 106 | 110
NC(=O)C1CC(=O)N([N+](=O)[O-])C1: NC(=O)C1C=C(O)N([N+](=O)[O-])C1 | 57 | 61
NC(=O)C1CC(=O)N([N+](=O)[O-])C1: N=C(O)C1CC(=O)N([N+](=O)[O-])C1 | 51 | 54
NC(=O)C1CC(=O)N([N+](=O)[O-])C1: NC(O)=C1CC(=O)N([N+](=O)[O-])C1 | 93 | 92